Bond lengths and angles (calculated, isolated molecules, atoms numbered as in the SMILES, hydrogens last)

CCN1CC[C@]2(Cl)OCC[C@@H](O)[C@]2(N)C1

bond,length (Å)
C1-C2,1.518
C2-N3,1.460
N3-C4,1.458
C4-C5,1.518
C5-C6,1.518
C6-Cl7,1.845
C6-O8,1.382
O8-C9,1.432
C9-C10,1.511
C10-C11,1.518
C11-O12,1.413
C11-C13,1.543
C13-N14,1.457
C13-C15,1.535
C15-N3,1.454
C13-C6,1.552

angle,value (degrees)
C1-C2-N3,113.0
C2-N3-C4,111.8
C2-N3-C15,110.0
C4-N3-C15,108.5
N3-C4-C5,109.6
C4-C5-C6,111.9
C5-C6-Cl7,105.5
C5-C6-O8,107.8
C5-C6-C13,111.8
Cl7-C6-O8,109.0
Cl7-C6-C13,110.2
O8-C6-C13,112.3
C6-O8-C9,114.6
O8-C9-C10,110.7

CN(C)c1nc(CO[C@H]2COCc3nsc(F)c32)c(CF)n1C

bond,length (Å)
C1-N2,1.456
N2-C3,1.460
N2-C4,1.391
C4:N5,1.315
N5:C6,1.377
C6-C7,1.493
C7-O8,1.422
O8-C9,1.416
C9-C10,1.529
C10-O11,1.418
O11-C12,1.419
C12-C13,1.499
C13:N14,1.317
N14:S15,1.656
S15:C16,1.711
C16-F17,1.319
C16:C18,1.362
C6:C19,1.371
C19-C20,1.475
C20-F21,1.403
C19:N22,1.385
N22-C23,1.446
N22:C4,1.362
C18-C9,1.502
C18:C13,1.418

angle,value (degrees)
C1-N2-C3,111.1
C1-N2-C4,112.8
C3-N2-C4,114.8
N2-C4-N5,126.3
N2-C4-N22,121.3
N5-C4-N22,112.4
C4-N5-C6,105.2
N5-C6-C7,121.3
N5-C6-C19,110.3
C7-C6-C19,128.1
C6-C7-O8,115.6
C7-O8-C9,117.8
O8-C9-C10,114.4
O8-C9-C18,114.0

CP(C)N(O)[C@]1(S)[C@H](Cl)[C@@H](C(O)(F)F)NCC[C@]1(O)Br

bond,length (Å)
C1-P2,1.833
P2-C3,1.825
P2-N4,1.730
N4-O5,1.434
N4-C6,1.443
C6-S7,1.877
C6-C8,1.550
C8-Cl9,1.790
C8-C10,1.554
C10-C11,1.519
C11-O12,1.351
C11-F13,1.354
C11-F14,1.365
C10-N15,1.442
N15-C16,1.456
C16-C17,1.520
C17-C18,1.519
C18-O19,1.365
C18-Br20,2.048
C18-C6,1.590

angle,value (degrees)
C1-P2-C3,98.9
C1-P2-N4,104.6
C3-P2-N4,97.5
P2-N4-O5,114.4
P2-N4-C6,123.4
O5-N4-C6,109.3
N4-C6-S7,109.4
N4-C6-C8,108.4
N4-C6-C18,110.1
S7-C6-C8,105.7
S7-C6-C18,109.2
C8-C6-C18,114.0
C6-C8-Cl9,112.2
C6-C8-C10,115.7

C#Cc1cccc(C(C)(C)C)n1

bond,length (Å)
C1#C2,1.206
C2-C3,1.437
C3:C4,1.396
C4:C5,1.384
C5:C6,1.389
C6:C7,1.396
C7-C8,1.522
C8-C9,1.525
C8-C10,1.531
C8-C11,1.531
C7:N12,1.339
N12:C3,1.337

angle,value (degrees)
C1-C2-C3,178.0
C2-C3-C4,119.7
C2-C3-N12,117.1
C4-C3-N12,123.3
C3-C4-C5,117.9
C4-C5-C6,119.2
C5-C6-C7,119.3
C6-C7-C8,123.3
C6-C7-N12,121.7
C8-C7-N12,115.0
C7-C8-C9,112.2
C7-C8-C10,108.5
C7-C8-C11,108.4
C9-C8-C10,109.2

O[C@H]1O[C@H]1c1ccco1

bond,length (Å)
O1-C2,1.364
C2-O3,1.413
O3-C4,1.451
C4-C5,1.464
C5:C6,1.357
C6:C7,1.432
C7:C8,1.353
C8:O9,1.363
C4-C2,1.469
O9:C5,1.366

angle,value (degrees)
O1-C2-O3,118.7
O1-C2-C4,124.2
O3-C2-C4,60.4
C2-O3-C4,61.7
O3-C4-C5,117.2
O3-C4-C2,57.9
C5-C4-C2,123.1
C4-C5-C6,131.8
C4-C5-O9,118.2
C6-C5-O9,110.1
C5-C6-C7,106.4
C6-C7-C8,106.2
C7-C8-O9,110.5
C8-O9-C5,106.8

CSc1cscc1N(O)C(F)(F)F

bond,length (Å)
C1-S2,1.809
S2-C3,1.758
C3:C4,1.366
C4:S5,1.710
S5:C6,1.710
C6:C7,1.365
C7-N8,1.421
N8-O9,1.427
N8-C10,1.419
C10-F11,1.340
C10-F12,1.330
C10-F13,1.322
C7:C3,1.432

angle,value (degrees)
C1-S2-C3,99.4
S2-C3-C4,124.4
S2-C3-C7,123.9
C4-C3-C7,111.7
C3-C4-S5,111.8
C4-S5-C6,92.4
S5-C6-C7,111.1
C6-C7-N8,128.4
C6-C7-C3,113.0
N8-C7-C3,118.6
C7-N8-O9,109.8
C7-N8-C10,117.3
O9-N8-C10,106.7
N8-C10-F11,114.3